Geometry (calculated, gas phase, Å, at the energy minimum)

41
C13H18N6O3S
H -3.0641 -0.0660 -0.4743
C 2.1459 -0.9933 0.1468
N 3.3158 -1.6374 0.3497
H -3.4958 -3.4224 0.6682
C -1.2921 1.9602 -0.2898
H -3.8159 -1.7155 1.0217
C -0.6774 0.8485 -1.1266
N 1.8593 0.2238 0.5896
C -1.3032 0.7807 -2.5360
H 0.4614 2.1370 0.7824
S -1.5472 -2.3488 1.4886
H 4.4443 2.8034 1.9084
H 3.1035 3.6536 2.7277
H -0.1254 -0.4533 1.5166
H -2.2251 -1.0953 -3.1685
N 1.2621 -1.7152 -0.6022
H -0.5359 0.4847 -3.2503
H -1.6726 1.7607 -2.8268
C -1.0106 -0.5374 -0.4990
C 3.5383 2.6886 2.4958
H 3.7632 2.1367 3.4035
O 2.5340 2.0041 1.7334
H 0.3970 1.0098 -1.1686
C -1.0710 -0.6603 1.0256
N -3.0206 -2.0775 -0.8515
N -0.4498 2.5243 0.6085
C -2.4315 -0.2695 -2.4918
C 2.8388 0.7876 1.2984
H -2.4653 -2.7651 -1.3449
N 4.0216 0.2650 1.5824
C -3.1241 -2.4085 0.5427
H -1.8113 0.0431 1.4102
H 1.6772 -2.5624 -0.9644
C 4.1888 -0.9581 1.0649
O -0.3676 -2.3289 -1.9692
H 5.1403 -1.4358 1.2568
C -2.4499 -0.7634 -1.0509
H -0.8324 3.1976 1.2475
H -3.3966 0.1565 -2.7547
O -2.4529 2.3122 -0.4167
C -0.0535 -1.5640 -1.0834
SMILES: COc1ncnc(NC(=O)[C@]23CSCN[C@@H]2CC[C@H]3C(N)=O)n1

41
C13H18N6O3S
C 2.8309 -2.0640 0.2238
N -0.6979 0.4303 0.0921
N 3.3144 -1.1295 2.9613
H -6.7868 2.6044 -0.5504
S 0.9381 2.2907 -1.7822
N -2.8277 1.1727 -0.0985
H 3.0140 1.7334 -0.7090
C 0.4173 -0.2654 0.5208
O 2.4918 0.9112 2.4544
H 3.3372 -2.0951 2.6948
H 3.1925 -0.9218 3.9371
H 1.7641 2.1924 0.4412
N -4.5882 0.1893 1.1517
H 3.8042 -0.1324 0.2542
C 1.8922 -0.6872 -1.5112
H 2.4374 -2.7606 -1.8398
C -6.2988 1.8398 0.0426
O 0.3809 -1.1468 1.3488
H -6.7016 0.8576 -0.1889
C -4.0973 1.0613 0.2702
C 2.8331 -0.2008 2.0932
H 0.4085 1.2046 -3.8133
N -2.3642 -0.6271 1.3868
H 2.1375 1.0567 -3.4668
H 0.0055 -0.5530 -2.2890
H -4.0043 -1.3491 2.3833
C 1.9889 -2.1374 -1.0696
H 2.8779 -0.3890 -1.8918
H 3.8399 -2.4409 0.0613
H 0.9947 -2.5302 -0.8541
H 2.3583 -2.6596 1.0003
O -4.9176 1.9172 -0.3220
C 1.7364 0.1032 -0.1818
N 0.9631 -0.3836 -2.5743
C -2.0103 0.3033 0.4973
C 1.1379 0.9692 -3.0424
H -0.5469 1.1870 -0.5723
C -3.6609 -0.6181 1.6629
H -6.4258 2.0369 1.1035
C 2.8677 -0.5644 0.6210
C 1.9642 1.5948 -0.4449
SMILES: COc1ncnc(NC(=O)[C@]23CSCN[C@@H]2CC[C@@H]3C(N)=O)n1

25
C7H13N3OSi
H -0.5367 -2.7964 -0.7393
C -0.6471 0.6428 4.4349
C -0.7953 0.5818 -2.9096
H -1.1994 0.0646 5.1663
N -0.3946 -0.2400 1.0105
H -1.7859 0.8665 -2.5531
H -0.9095 0.1391 -3.9001
H 1.7200 -1.5253 -3.2853
H -1.1286 -2.6964 -2.4025
Si 0.0210 -0.6153 -1.7383
H 2.3380 -0.1201 -2.4100
C 1.0175 2.0076 1.1187
C -1.0066 -2.1403 -1.4718
H 1.5911 2.9242 1.1734
H -1.0519 1.6481 4.3538
C 1.7440 -1.0289 -2.3141
C -0.2187 0.4566 2.1369
H -1.9953 -1.8823 -1.0929
N 0.4729 1.5841 2.2614
H 2.2488 -1.6913 -1.6102
H 0.4035 0.7031 4.7059
C 0.1947 0.2775 -0.0691
N 0.9231 1.4183 -0.0626
O -0.8088 -0.0657 3.2033
H -0.1963 1.4873 -3.0065
SMILES: COc1ncnc([Si](C)(C)C)n1

26
C10H7N7OS
C -2.3846 1.0381 0.6489
H -2.8855 1.9788 0.4674
N 1.5342 -0.8637 2.2307
N 0.3669 -1.0588 -0.5856
N -2.2891 -0.8924 1.8953
C -0.7294 1.3797 -1.2296
N 2.6788 -2.5365 1.0950
C 3.5454 -1.5642 1.0779
N 0.5020 -2.9719 1.9242
C -0.7231 3.2782 -2.6067
H -1.4826 -3.3012 2.0130
C 0.7668 -0.2889 -1.5641
H -1.3062 4.1891 -2.6684
S 2.9786 -0.1633 1.8750
C -0.7008 -2.6002 1.7380
N -2.8792 0.2961 1.6112
C -1.2176 -1.2938 1.2453
O -1.2877 2.5491 -1.5076
H -0.8054 2.6998 -3.5225
H 0.3230 3.4979 -2.4130
C -0.6688 -0.5687 0.1474
H 4.5229 -1.6407 0.6278
H 1.5877 -0.6522 -2.1678
C 1.5572 -2.0839 1.7346
C -1.2813 0.6460 -0.1385
N 0.2778 0.9277 -1.9280
SMILES: COc1ncnc2c(/C=N\c3ncsn3)nncc12